**Proton affinities of O=C(O)CC(=O)Oc1ccncc1, calculated (gas phase, 298.15 K, ±2 kJ/mol)**

{"ion_formed": "O=C(O)CC(=O)Oc1cc[nH+]cc1", "atom": "N", "proton_affinity_kj_per_mol": 948}
{"ion_formed": "O=C(O)CC(=[OH+])Oc1ccncc1", "atom": "O", "proton_affinity_kj_per_mol": 840}